# Computed bond dissociation enthalpies of Cc1ccc(Br)nc1 (gas phase, 298.15 K, ±1.9 kJ/mol)

bond	radicals formed	bond dissociation enthalpy (kJ/mol)
C-Br	Cc1cc[c]nc1 + bromine atom, [Br]	325
C-H	[CH2]c1ccc(Br)nc1 + hydrogen atom, [H]	376
C-C	methyl radical, [CH3] + Brc1cc[c]cn1	439
C-H	Cc1[c]nc(Br)cc1 + hydrogen atom, [H]	452
C-H	Cc1[c]cc(Br)nc1 + hydrogen atom, [H]	469
C-H	Cc1c[c]c(Br)nc1 + hydrogen atom, [H]	477